Electron affinities of radicals (calculated, gas phase, 298.15 K, ±0.5 kcal/mol):

radical: anion, electron affinity (kcal/mol)
[O]CC1CCN([N+](=O)[O-])C1: O=[N+]([O-])N1CCC(C[O-])C1, 58.9
[O]C1CCN([N+](=O)[O-])C1: O=[N+]([O-])N1CCC([O-])C1, 62.9